**Dissociation curves of Clc1ccccc1 and Cc1ccccc1, Cl···C (calculated, isolated molecules, molecules kept rigid in the shapes that they have in contact, zero with the same shapes far apart, machine-learned potential, ±0.1 kcal/mol)**

distance (Å): interaction energy (kcal/mol)
3.30: -2.7
3.50: -4.4
3.70: -4.8
3.90: -4.5
4.10: -4.0
4.40: -3.2
4.70: -2.4
5.20: -1.5
5.70: -0.9
6.70: -0.4
7.70: -0.2
9.70: -0.1